Vibrations, calculated (isolated molecules, harmonic):

**C=C[C@H](C=O)/C=C\N(C)C, C8H13NO**

Frequencies (harmonic, cm-1): 40, 61, 84, 98, 155, 174, 221, 236, 265, 304, 326, 352, 436, 441, 531, 571, 642, 725, 757, 831, 938, 948, 966, 994, 1026, 1034, 1082, 1091, 1106, 1130, 1150, 1174, 1242, 1263, 1303, 1316, 1336, 1408, 1416, 1449, 1453, 1461, 1490, 1493, 1511, 1522, 1535, 1683, 1697, 1766, 2928, 2981, 2986, 3086, 3093, 3109, 3133, 3143, 3146, 3155, 3159, 3181, 3246
Zero-point energy: 123.8 kcal/mol
Entropy at 298.15 K (vibrations below 60 cm^-1 counted as 60): 445.1 J/(mol K)
Rotational constants (GHz): 1.877, 0.820, 0.645

**COC(=O)c1n[nH]c(NC(=O)c2cc(CCO)cnc2Cl)c1OC, C14H15ClN4O5**

Frequencies (harmonic, cm-1): 12, 21, 26, 40, 52, 62, 65, 103, 104, 111, 129, 139, 148, 162, 165, 180, 202, 210, 235, 265, 278, 291, 300, 339, 356, 367, 391, 400, 418, 447, 476, 487, 526, 572, 589, 604, 612, 651, 670, 680, 726, 729, 738, 780, 785, 807, 833, 863, 874, 929, 957, 983, 985, 993, 1047, 1052, 1071, 1086, 1094, 1163, 1178, 1184, 1185, 1188, 1207, 1219, 1220, 1232, 1235, 1237, 1282, 1307, 1322, 1357, 1370, 1393, 1408, 1415, 1434, 1453, 1464, 1473, 1485, 1495, 1497, 1507, 1514, 1515, 1525, 1546, 1578, 1595, 1638, 1675, 1707, 1771, 3022, 3032, 3050, 3065, 3104, 3114, 3128, 3146, 3164, 3178, 3182, 3194, 3580, 3641, 3834
Zero-point energy: 185.3 kcal/mol
Entropy at 298.15 K (vibrations below 60 cm^-1 counted as 60): 685.1 J/(mol K)
Rotational constants (GHz): 0.567, 0.085, 0.076